## Bond dissociation enthalpy by substituent, computed (gas phase, 298.15 K, machine-learned potential, ±2 kJ/mol)

substituent       molecule                product                          bond dissociation enthalpy (kJ/mol)
dimethylamino     CN(C)C(N)Cc1ccncc1      CN(C)C(N)[CH]c1ccncc1 + [H]      373
H                 NCCc1ccncc1             NC[CH]c1ccncc1 + [H]             376
acetamido         CC(=O)NC(N)Cc1ccncc1    CC(=O)NC(N)[CH]c1ccncc1 + [H]    378
fluoro            NC(F)Cc1ccncc1          NC(F)[CH]c1ccncc1 + [H]          383
hydroxy           NC(O)Cc1ccncc1          NC(O)[CH]c1ccncc1 + [H]          384
propynyl          CC#CC(N)Cc1ccncc1       CC#CC(N)[CH]c1ccncc1 + [H]       384
trifluoromethoxy  NC(Cc1ccncc1)OC(F)(F)F  NC([CH]c1ccncc1)OC(F)(F)F + [H]  389